**Calculated vibrations of NCc1cc(O)ccn1, C6H8N2O (isolated molecules, harmonic)**

Frequencies (harmonic, cm-1): 65, 160, 213, 230, 256, 399, 404, 452, 474, 531, 569, 617, 740, 771, 844, 861, 883, 953, 986, 1009, 1010, 1076, 1112, 1176, 1188, 1200, 1284, 1298, 1335, 1365, 1420, 1469, 1503, 1521, 1646, 1649, 1663, 3028, 3073, 3175, 3191, 3220, 3508, 3596, 3833
Zero-point energy: 365 kJ/mol
Entropy at 298.15 K (vibrations below 60 cm^-1 counted as 60): 370.5 J/(mol K)
Rotational constants (GHz): 2.849, 1.279, 0.896